**Isomers (computed, isolated molecules, 298.15 K)**

C10H10BrN (±0.5 kcal/mol):

{"isomer": "CC[C@H](Br)c1ccc(C#N)cc1", "delta_h_relative_to_the_lowest_isomer_listed_kcal_per_mol": 8.6}
{"isomer": "CCc1ccc2c(Br)c[nH]c2c1", "delta_h_relative_to_the_lowest_isomer_listed_kcal_per_mol": 4.8}
{"isomer": "CCc1cccc2cc(Br)[nH]c12", "delta_h_relative_to_the_lowest_isomer_listed_kcal_per_mol": 4.5}
{"isomer": "CCc1c[nH]c2cc(Br)ccc12", "delta_h_relative_to_the_lowest_isomer_listed_kcal_per_mol": 3.0}
{"isomer": "CCc1cc2cccc(Br)c2[nH]1", "delta_h_relative_to_the_lowest_isomer_listed_kcal_per_mol": 0.0}

C17H17N3O (±0.9 kcal/mol):

{"isomer": "Cc1cccc2cc3c(c(OCc4nc[nH]n4)c12)CCC3", "delta_h_relative_to_the_lowest_isomer_listed_kcal_per_mol": 25.4}
{"isomer": "O=C(c1ccncn1)c1cccc2c1C[C@H]1CCCN[C@@H]21", "delta_h_relative_to_the_lowest_isomer_listed_kcal_per_mol": 23.5}
{"isomer": "CCc1cc(NC(=O)Nc2cccc3ccccc23)c[nH]1", "delta_h_relative_to_the_lowest_isomer_listed_kcal_per_mol": 0.0}

C14H20O2 (±0.3 kcal/mol):

{"isomer": "COC[C@H]1CC[C@H](c2ccc(OC)cc2)C1", "delta_h_relative_to_the_lowest_isomer_listed_kcal_per_mol": 0.2}
{"isomer": "COC[C@H]1CC[C@@H](c2ccc(OC)cc2)C1", "delta_h_relative_to_the_lowest_isomer_listed_kcal_per_mol": 0.0}

C4H3N7O3S (±0.7 kcal/mol):

{"isomer": "O=S(=O)(Nc1nnon1)c1cncnn1", "delta_h_relative_to_the_lowest_isomer_listed_kcal_per_mol": 2.8}
{"isomer": "O=CONc1nnsc1Oc1nn[nH]n1", "delta_h_relative_to_the_lowest_isomer_listed_kcal_per_mol": 0.0}

C14H14N2O3S2 (±0.3 kcal/mol):

{"isomer": "CC(=O)Nc1sccc1/N=C\\c1ccccc1S(C)(=O)=O", "delta_h_relative_to_the_lowest_isomer_listed_kcal_per_mol": 4.8}
{"isomer": "CC(=O)Nc1sccc1/N=C/c1ccccc1S(C)(=O)=O", "delta_h_relative_to_the_lowest_isomer_listed_kcal_per_mol": 0.0}

C9H18OS (±0.2 kcal/mol):

{"isomer": "CO[C@H]1CCS[C@H]1C(C)(C)C", "delta_h_relative_to_the_lowest_isomer_listed_kcal_per_mol": 1.9}
{"isomer": "CO[C@H]1CCS[C@@H]1C(C)(C)C", "delta_h_relative_to_the_lowest_isomer_listed_kcal_per_mol": 0.0}

C14H20N4O5S (±0.3 kcal/mol):

{"isomer": "C#C[C@H]1C[C@@H]2C[C@H](N(C)C)O[C@H]2[C@@H](CCS(=O)(=O)c2nnon2)O1", "delta_h_relative_to_the_lowest_isomer_listed_kcal_per_mol": 4.9}
{"isomer": "C#C[C@H]1C[C@H]2C[C@H](N(C)C)O[C@H]2[C@H](CCS(=O)(=O)c2nnon2)O1", "delta_h_relative_to_the_lowest_isomer_listed_kcal_per_mol": 2.0}
{"isomer": "C#C[C@H]1C[C@H]2C[C@@H](N(C)C)O[C@H]2[C@H](CCS(=O)(=O)c2nnon2)O1", "delta_h_relative_to_the_lowest_isomer_listed_kcal_per_mol": 0.6}
{"isomer": "C#C[C@H]1C[C@H]2C[C@@H](N(C)C)O[C@H]2[C@@H](CCS(=O)(=O)c2nnon2)O1", "delta_h_relative_to_the_lowest_isomer_listed_kcal_per_mol": 0.0}

C7H11NO2S (±0.5 kcal/mol):

{"isomer": "C=C[C@H](S)N/C=C\\OC(C)=O", "delta_h_relative_to_the_lowest_isomer_listed_kcal_per_mol": 20.5}
{"isomer": "C=C[C@H](S)O/C=C\\NC(C)=O", "delta_h_relative_to_the_lowest_isomer_listed_kcal_per_mol": 19.9}
{"isomer": "C=C[C@H](O/C=C\\SC)C(N)=O", "delta_h_relative_to_the_lowest_isomer_listed_kcal_per_mol": 19.3}
{"isomer": "C=C[C@H](O/C=C/C(N)=O)SC", "delta_h_relative_to_the_lowest_isomer_listed_kcal_per_mol": 17.6}
{"isomer": "C=C[C@H](CC(=O)O)N/C=C\\S", "delta_h_relative_to_the_lowest_isomer_listed_kcal_per_mol": 9.9}
{"isomer": "CC(=O)NC/C=C\\C(=O)CS", "delta_h_relative_to_the_lowest_isomer_listed_kcal_per_mol": 0.0}